Tautomers, calculated (gas phase, 298.15 K, from a machine-learned potential, ±2 kJ/mol):

tautomer A: tautomer B | ΔH (A to B) (kJ/mol) | ΔG (A to B) (kJ/mol) | B at equilibrium (%)
C=CC(NCC(C)=O)=C(O)O: C=CC(NCC(C)=O)C(=O)O | -51.7 | -55.6 | >99
C=CC(NC=C(C)O)=C(O)O: C=CC(NCC(C)=O)C(=O)O | -96.3 | -97.3 | >99
C=CC(NCC(=C)O)C(=O)O: C=CC(NCC(C)=O)C(=O)O | -46.6 | -48.4 | >99
C=CC(NC=C(C)O)C(=O)O: C=CC(NCC(C)=O)C(=O)O | -35.4 | -37.8 | >99